Enthalpies of isomers, computed (gas phase, 298.15 K, ±0.3 kcal/mol)

**C16H17BrO2**

{"isomer": "C#C[C@H]1COC[C@H]([C@H](C(C)=O)c2ccc(Br)cc2)C1", "enthalpy_above_the_lowest_of_these_kcal_per_mol": 1.6}
{"isomer": "C#C[C@H]1COC[C@H]([C@@H](C(C)=O)c2ccc(Br)cc2)C1", "enthalpy_above_the_lowest_of_these_kcal_per_mol": 1.4}
{"isomer": "C#C[C@H]1COC[C@@H]([C@H](C(C)=O)c2ccc(Br)cc2)C1", "enthalpy_above_the_lowest_of_these_kcal_per_mol": 0.1}
{"isomer": "C#C[C@H]1COC[C@@H]([C@@H](C(C)=O)c2ccc(Br)cc2)C1", "enthalpy_above_the_lowest_of_these_kcal_per_mol": 0.0}

**C8H12O3**

{"isomer": "C=C(C)CC(=O)[C@H](O)[C@@H]1CO1", "enthalpy_above_the_lowest_of_these_kcal_per_mol": 0.6}
{"isomer": "C=C(C)CC(=O)[C@H](O)[C@H]1CO1", "enthalpy_above_the_lowest_of_these_kcal_per_mol": 0.0}

**C6H11NO**

{"isomer": "C1CO[C@H]2NC[C@@H]2C1", "enthalpy_above_the_lowest_of_these_kcal_per_mol": 10.9}
{"isomer": "C1CO[C@H]2NC[C@H]2C1", "enthalpy_above_the_lowest_of_these_kcal_per_mol": 0.0}

**C8H9F6NS**

{"isomer": "FC(F)(F)[C@H]1CS[C@]2(C(F)(F)F)CCN[C@@H]12", "enthalpy_above_the_lowest_of_these_kcal_per_mol": 19.8}
{"isomer": "FC(F)(F)[C@H]1CS[C@@]2(C(F)(F)F)CCN[C@H]12", "enthalpy_above_the_lowest_of_these_kcal_per_mol": 13.9}
{"isomer": "FC(F)(F)[C@H]1CS[C@@]2(C(F)(F)F)CCN[C@@H]12", "enthalpy_above_the_lowest_of_these_kcal_per_mol": 1.6}
{"isomer": "FC(F)(F)[C@H]1CS[C@]2(C(F)(F)F)CCN[C@H]12", "enthalpy_above_the_lowest_of_these_kcal_per_mol": 0.0}

**C7H14BClF3N3O4**

{"isomer": "N[C@]1(Cl)[C@H]([C@@H](NCO)OC(F)(F)F)[C@@H]1NCB(O)O", "enthalpy_above_the_lowest_of_these_kcal_per_mol": 2.7}
{"isomer": "N[C@]1(Cl)[C@H]([C@H](NCO)OC(F)(F)F)[C@@H]1NCB(O)O", "enthalpy_above_the_lowest_of_these_kcal_per_mol": 1.9}
{"isomer": "N[C@]1(Cl)[C@H]([C@H](NCO)OC(F)(F)F)[C@H]1NCB(O)O", "enthalpy_above_the_lowest_of_these_kcal_per_mol": 0.7}
{"isomer": "N[C@]1(Cl)[C@@H]([C@H](NCO)OC(F)(F)F)[C@H]1NCB(O)O", "enthalpy_above_the_lowest_of_these_kcal_per_mol": 0.0}

**C14H23ClN2O6**

{"isomer": "CCO[C@]1(O)[C@H](OC(=O)C2CCNCC2)CCC[C@]1(Cl)[N+](=O)[O-]", "enthalpy_above_the_lowest_of_these_kcal_per_mol": 7.3}
{"isomer": "CCO[C@]1(O)[C@H](OC(=O)C2CCNCC2)CCC[C@@]1(Cl)[N+](=O)[O-]", "enthalpy_above_the_lowest_of_these_kcal_per_mol": 2.8}
{"isomer": "CCO[C@]1(O)[C@@H](OC(=O)C2CCNCC2)CCC[C@@]1(Cl)[N+](=O)[O-]", "enthalpy_above_the_lowest_of_these_kcal_per_mol": 0.4}
{"isomer": "CCO[C@]1(O)[C@@H](OC(=O)C2CCNCC2)CCC[C@]1(Cl)[N+](=O)[O-]", "enthalpy_above_the_lowest_of_these_kcal_per_mol": 0.0}